Calculated positions (bohr) and forces (hartree/bohr, ±0.00018), one bond to hydrogen stretched or pressed. Atoms in the order of the SMILES, hydrogens last

molecule                                 bond    relaxed length (bohr)  length (bohr)  force on H, away from its neighbour (hartree/bohr)  energy above the relaxed shape (hartree)
NC/C=C\C=C\c1ccc(C(F)(F)F)cc1            N1–H18  1.913                  2.485          -0.1024                                             0.0404
O=C[C@@H](/C=C\c1ccncc1)C(F)F            C4–H17  2.046                  1.882          0.0759                                              0.0058
CC(C)(C)[C@@H]1C(=O)N[C@@H]1[Si](C)(C)C  C4–H20  2.059                  1.893          0.0731                                              0.0055

**NC/C=C\C=C\c1ccc(C(F)(F)F)cc1**

28
positions, forces
N -2.534 8.667 3.854 0.0055 0.0895 -0.0101
C -0.098 7.458 3.323 0.0021 0.0080 -0.0045
C 0.650 7.518 0.592 0.0006 -0.0002 -0.0002
C 0.920 5.528 -0.964 0.0001 -0.0001 -0.0005
C 0.590 2.893 -0.300 -0.0002 -0.0003 -0.0002
C 0.904 1.020 -1.992 -0.0001 -0.0004 0.0003
C 0.584 -1.687 -1.535 -0.0001 0.0008 0.0003
C 0.938 -3.364 -3.545 0.0001 -0.0003 -0.0008
C 0.649 -5.951 -3.230 -0.0001 -0.0004 0.0005
C 0.003 -6.904 -0.871 -0.0001 -0.0004 -0.0004
C -0.398 -9.686 -0.526 0.0003 0.0004 0.0002
F 0.217 -10.445 1.806 -0.0001 -0.0001 -0.0004
F -2.822 -10.338 -0.890 0.0003 0.0000 0.0000
F 0.976 -11.049 -2.152 -0.0003 -0.0001 0.0002
C -0.358 -5.269 1.160 0.0004 0.0007 -0.0007
C -0.065 -2.690 0.827 -0.0002 -0.0004 0.0006
H -3.887 7.885 2.754 -0.0015 0.0055 -0.0059
H -2.442 11.072 3.234 -0.0039 -0.1007 0.0194
H 1.330 8.430 4.449 -0.0003 -0.0005 -0.0001
H -0.182 5.529 4.028 -0.0022 -0.0009 0.0008
H 0.936 9.390 -0.199 -0.0002 -0.0003 0.0008
H 1.424 5.890 -2.918 -0.0001 0.0000 0.0003
H 0.054 2.442 1.621 0.0001 -0.0001 0.0001
H 1.437 1.529 -3.906 0.0001 0.0001 -0.0002
H 1.447 -2.624 -5.381 0.0000 0.0001 0.0000
H 0.936 -7.221 -4.802 0.0000 0.0002 0.0001
H -0.847 -6.017 2.994 -0.0001 -0.0001 0.0004
H -0.338 -1.453 2.429 -0.0001 0.0000 -0.0001

**O=C[C@@H](/C=C\c1ccncc1)C(F)F**

23
positions, forces
O 1.267 3.708 4.025 0.0003 -0.0004 0.0000
C 2.603 1.869 3.892 -0.0006 0.0002 -0.0002
C 2.807 0.262 1.507 -0.0009 -0.0009 0.0005
C 2.458 1.757 -0.871 -0.0570 -0.0406 0.0199
C 0.406 1.741 -2.345 -0.0012 -0.0010 0.0012
C -1.960 0.361 -1.851 0.0003 0.0003 -0.0005
C -3.115 -1.037 -3.764 -0.0006 -0.0003 0.0001
C -5.340 -2.325 -3.243 0.0004 0.0000 0.0000
N -6.489 -2.295 -0.995 -0.0002 0.0001 0.0002
C -5.399 -0.916 0.814 0.0004 -0.0001 -0.0001
C -3.167 0.432 0.490 -0.0005 0.0000 0.0003
C 5.317 -1.114 1.466 -0.0002 0.0001 0.0008
F 5.521 -2.630 3.531 0.0000 0.0002 -0.0003
F 7.242 0.587 1.593 0.0000 0.0001 -0.0002
H 3.703 1.213 5.530 0.0002 0.0001 0.0001
H 1.343 -1.190 1.665 0.0000 -0.0001 0.0002
H 3.928 2.808 -1.395 0.0593 0.0424 -0.0212
H 0.471 2.817 -4.086 0.0001 0.0001 -0.0001
H -2.285 -1.139 -5.628 0.0002 0.0001 -0.0002
H -6.250 -3.436 -4.700 0.0000 0.0001 0.0000
H -6.362 -0.879 2.619 0.0000 0.0000 -0.0003
H -2.422 1.581 2.006 0.0001 0.0000 0.0001
H 5.594 -2.268 -0.212 0.0000 -0.0002 -0.0002

**CC(C)(C)[C@@H]1C(=O)N[C@@H]1[Si](C)(C)C**

34
positions, forces
C 5.741 -0.975 -2.645 -0.0007 -0.0001 -0.0003
C 3.400 -0.054 -1.218 0.0017 -0.0011 -0.0006
C 2.794 2.632 -2.084 0.0000 -0.0003 -0.0002
C 3.940 -0.099 1.614 0.0511 -0.0280 -0.0353
C 1.255 -1.889 -1.859 -0.0002 -0.0002 -0.0001
C -0.004 -1.479 -4.447 -0.0005 0.0003 0.0008
O 0.698 -1.463 -6.612 0.0000 -0.0001 -0.0004
N -2.325 -1.090 -3.366 0.0006 -0.0001 -0.0004
C -1.505 -1.737 -0.764 -0.0002 0.0004 0.0000
Si -3.032 0.149 1.872 0.0004 -0.0001 0.0001
C -2.411 3.618 2.035 0.0001 -0.0003 0.0001
C -2.236 -1.406 4.941 -0.0001 -0.0003 -0.0003
C -6.485 -0.280 1.239 -0.0004 0.0000 0.0001
H 5.352 -1.120 -4.661 0.0001 0.0000 -0.0003
H 7.303 0.340 -2.369 0.0003 0.0003 0.0001
H 6.335 -2.828 -1.962 0.0000 0.0000 0.0000
H 2.674 2.721 -4.139 -0.0001 0.0000 0.0001
H 1.015 3.304 -1.309 -0.0002 0.0002 0.0001
H 4.284 3.917 -1.473 0.0001 0.0003 0.0001
H 2.524 0.673 2.605 -0.0550 0.0296 0.0379
H 4.219 -2.030 2.284 0.0012 -0.0003 -0.0008
H 5.651 0.975 2.026 0.0011 -0.0006 -0.0007
H 1.970 -3.818 -1.697 0.0002 0.0000 0.0001
H -4.042 -1.214 -4.182 -0.0001 0.0000 0.0001
H -2.083 -3.680 -0.303 0.0000 -0.0002 0.0000
H -2.793 4.541 0.233 0.0000 0.0001 -0.0001
H -3.699 4.426 3.432 0.0000 0.0001 0.0000
H -0.491 4.086 2.607 0.0001 -0.0001 0.0001
H -2.678 -3.419 4.879 0.0000 0.0001 -0.0001
H -3.349 -0.574 6.464 0.0000 0.0002 0.0002
H -0.248 -1.214 5.437 0.0003 0.0002 0.0000
H -7.047 0.655 -0.512 0.0000 0.0000 -0.0001
H -6.992 -2.273 1.089 0.0001 0.0000 0.0000
H -7.612 0.538 2.760 0.0001 0.0000 -0.0001